Conformers (calculated, gas phase, atoms numbered as in the SMILES, hydrogens last, from a machine-learned potential, ±0.4 kJ/mol)

COC(C)(C)[C@@H]1OCc2cnc(S(N)(=O)=O)nc2[C@@H]1S(N)(=O)=O

conformer: shape | relative energy (kJ/mol)
1: C1-O2-C3-C4 -84°; O2-C3-C6-O7 53°; N11-C12-S13-N14 -145°; C12-S13-N14-H37 72°; C18-C19-S20-N21 -86°; hydrogen bond N21-H···O2 1.95 Å | 0.00
2: C1-O2-C3-C4 -77°; O2-C3-C6-O7 -81°; N11-C12-S13-N14 -24°; C12-S13-N14-H37 -70°; C18-C19-S20-N21 69°; hydrogen bond N21-H···N17 2.26 Å | 8.34
3: C1-O2-C3-C4 81°; O2-C3-C6-O7 164°; N11-C12-S13-N14 -139°; C12-S13-N14-H37 -116°; C18-C19-S20-N21 66°; hydrogen bond N21-H···N17 2.20 Å | 18.89
4: C1-O2-C3-C4 -84°; O2-C3-C6-O7 53°; N11-C12-S13-N14 162°; C12-S13-N14-H37 -135°; C18-C19-S20-N21 -78°; hydrogen bond N21-H···O2 2.08 Å | 21.47
5: C1-O2-C3-C4 162°; O2-C3-C6-O7 67°; N11-C12-S13-N14 49°; C12-S13-N14-H37 -99°; C18-C19-S20-N21 161°; hydrogen bond N21-H···O2 1.90 Å | 21.74

COC(C)(C)c1c(NO)ccc2nsc(C=O)c12

1: C1-O2-C3-C4 -59°; O2-C3-C6-C7 29°; C6-C7-N8-O9 -146°; C7-N8-O9-H29 -125°; S14-C15-C16-O17 -22°; hydrogen bond N8-H···O2 1.83 Å | 0.00
2: C1-O2-C3-C4 -173°; O2-C3-C6-C7 -156°; C6-C7-N8-O9 -158°; C7-N8-O9-H29 -124°; S14-C15-C16-O17 36° | 0.81
3: C1-O2-C3-C4 57°; O2-C3-C6-C7 151°; C6-C7-N8-O9 73°; C7-N8-O9-H29 -138°; S14-C15-C16-O17 -35° | 3.21
4: C1-O2-C3-C4 171°; O2-C3-C6-C7 -20°; C6-C7-N8-O9 -47°; C7-N8-O9-H29 92°; S14-C15-C16-O17 17°; hydrogen bond O9-H···O2 1.83 Å | 7.06
5: C1-O2-C3-C4 -174°; O2-C3-C6-C7 26°; C6-C7-N8-O9 138°; C7-N8-O9-H29 128°; S14-C15-C16-O17 -24°; hydrogen bond N8-H···O2 1.98 Å | 7.81

COC(C)(C)c1nnncc1C(F)(F)Br

1: C1-O2-C3-C4 43°; O2-C3-C6-N7 149°; C10-C11-C12-F13 143° | 0.00
2: C1-O2-C3-C4 -164°; O2-C3-C6-N7 -145°; C10-C11-C12-F13 -148° | 1.49
3: C1-O2-C3-C4 159°; O2-C3-C6-N7 162°; C10-C11-C12-F13 -3° | 7.77
4: C1-O2-C3-C4 43°; O2-C3-C6-N7 125°; C10-C11-C12-F13 -39° | 14.77
5: C1-O2-C3-C4 -54°; O2-C3-C6-N7 15°; C10-C11-C12-F13 146° | 19.49

CO[C@@](C)(C=O)c1nonc1C(F)(F)Oc1cnccn1

1: C1-O2-C3-C4 58°; O2-C3-C5-O6 -165°; O2-C3-C7-N8 130°; N10-C11-C12-F13 -67°; C11-C12-O15-C16 58° | 0.00
2: C1-O2-C3-C4 -174°; O2-C3-C5-O6 114°; O2-C3-C7-N8 13°; N10-C11-C12-F13 164°; C11-C12-O15-C16 57° | 9.87
3: C1-O2-C3-C4 -179°; O2-C3-C5-O6 162°; O2-C3-C7-N8 85°; N10-C11-C12-F13 -153°; C11-C12-O15-C16 -58° | 13.19
4: C1-O2-C3-C4 -177°; O2-C3-C5-O6 -17°; O2-C3-C7-N8 93°; N10-C11-C12-F13 -74°; C11-C12-O15-C16 57° | 15.99

CO[C@@](C)(CC(N)=O)N(Cc1nocc1P(C)C)c1nsc(Br)n1

1: C1-O2-C3-C4 31°; O2-C3-C5-C6 -34°; C3-C5-C6-N7 105°; C5-C6-N7-H33 -20°; O2-C3-N9-C10 -9° | 0.00
2: C1-O2-C3-C4 65°; O2-C3-C5-C6 -67°; C3-C5-C6-N7 69°; C5-C6-N7-H33 -18°; O2-C3-N9-C10 128°; hydrogen bond N7-H···O2 2.16 Å | 0.14
3: C1-O2-C3-C4 -179°; O2-C3-C5-C6 -63°; C3-C5-C6-N7 47°; C5-C6-N7-H33 -21°; O2-C3-N9-C10 42°; hydrogen bond N7-H···O2 2.03 Å | 6.97
4: C1-O2-C3-C4 39°; O2-C3-C5-C6 51°; C3-C5-C6-N7 74°; C5-C6-N7-H33 17°; O2-C3-N9-C10 -6° | 8.21
5: C1-O2-C3-C4 178°; O2-C3-C5-C6 -167°; C3-C5-C6-N7 -135°; C5-C6-N7-H33 15°; O2-C3-N9-C10 -156° | 12.48

CO[C@@](C)(CNC(C)=O)C1CCCC1

1: C1-O2-C3-C4 64°; O2-C3-C5-N6 57°; C3-C5-N6-C7 116°; C5-N6-C7-C8 -177°; O2-C3-C10-C11 -43° | 0.00
2: C1-O2-C3-C4 -48°; O2-C3-C5-N6 53°; C3-C5-N6-C7 126°; C5-N6-C7-C8 -176°; O2-C3-C10-C11 69° | 0.05
3: C1-O2-C3-C4 -52°; O2-C3-C5-N6 50°; C3-C5-N6-C7 -106°; C5-N6-C7-C8 174°; O2-C3-C10-C11 -51° | 3.94
4: C1-O2-C3-C4 -54°; O2-C3-C5-N6 36°; C3-C5-N6-C7 169°; C5-N6-C7-C8 179°; O2-C3-C10-C11 -67° | 7.12